## Calculated acidities (isolated molecules, 298.15 K, ±0.02 eV)

### NCC1CN(C=O)CCO1

ion formed	atom	deprotonation enthalpy (eV)
[NH-]CC1CN(C=O)CCO1	N	16.662

### CC(=O)Nc1cccc2cc(C(C)(C)C)[nH]c12

ion formed	atom	deprotonation enthalpy (eV)
CC(=O)Nc1cccc2cc(C(C)(C)C)[n-]c12	N	14.784
CC(=O)[N-]c1cccc2cc(C(C)(C)C)[nH]c12	N	14.848
[CH2-]C(=O)Nc1cccc2cc(C(C)(C)C)[nH]c12	C	15.546

### CCCC(=O)C=CCCO

ion formed	atom	deprotonation enthalpy (eV)
CC[CH-]C(=O)C=CCCO	C	15.199
CCCC(=O)C=CCC[O-]	O	15.854

### CCNC(=O)COC

ion formed	atom	deprotonation enthalpy (eV)
CC[N-]C(=O)COC	N	15.615
CCNC(=O)[CH-]OC	C	16.392

### CC(=O)Oc1ccc(C(C)C)cn1

ion formed	atom	deprotonation enthalpy (eV)
[CH2-]C(=O)Oc1ccc(C(C)C)cn1	C	15.623

### COc1c[nH]c2cc(NC(C)=O)ccc12

ion formed	atom	deprotonation enthalpy (eV)
COc1c[n-]c2cc(NC(C)=O)ccc12	N	14.925
COc1c[nH]c2cc([N-]C(C)=O)ccc12	N	15.170
[CH2-]C(=O)Nc1ccc2c(OC)c[nH]c2c1	C	15.990

### OCCCCCC(F)F

ion formed	atom	deprotonation enthalpy (eV)
[O-]CCCCCC(F)F	O	15.974

### CN(CF)C(=O)Cc1ccccc1

ion formed	atom	deprotonation enthalpy (eV)
CN(CF)C(=O)[CH-]c1ccccc1	C	15.322

### CS(=O)(=O)CCCC(F)(F)F

ion formed	atom	deprotonation enthalpy (eV)
CS(=O)(=O)[CH-]CCC(F)(F)F	C	15.593
[CH2-]S(=O)(=O)CCCC(F)(F)F	C	15.596

### NC(=O)c1ccc2c(F)c[nH]c2c1

ion formed	atom	deprotonation enthalpy (eV)
NC(=O)c1ccc2c(F)c[n-]c2c1	N	14.640
[NH-]C(=O)c1ccc2c(F)c[nH]c2c1	N	15.318

### O=C(Cc1cnccn1)C1OCCCS1

ion formed	atom	deprotonation enthalpy (eV)
O=C([CH-]c1cnccn1)C1OCCCS1	C	14.727
O=C(Cc1cnccn1)[C-]1OCCCS1	C	15.192